## Conformers (calculated, isolated molecules, atoms numbered as in the SMILES, hydrogens last, ±0.4 kJ/mol)

### CN(Cc1ccc(Cl)cc1)C(=O)CB(O)O

| conformer | shape | energy above the lowest (kJ/mol) |
| --- | --- | --- |
| 1 | C1-N2-C3-C4 -77°; N2-C3-C4-C5 114°; C1-N2-C11-O12 173°; N2-C11-C13-B14 -168°; C11-C13-B14-O15 -7°; hydrogen bond O15-H···O12 1.78 Å | 0.0 |
| 2 | C1-N2-C3-C4 -77°; N2-C3-C4-C5 148°; C1-N2-C11-O12 -3°; N2-C11-C13-B14 -162°; C11-C13-B14-O15 -12°; hydrogen bond O15-H···O12 1.78 Å | 3.0 |
| 3 | C1-N2-C3-C4 -76°; N2-C3-C4-C5 -27°; C1-N2-C11-O12 -4°; N2-C11-C13-B14 -169°; C11-C13-B14-O15 -98° | 41.0 |

### CCO[C@H]1CS[C@H]2CN[C@@H](OC(F)(F)F)[C@H]12

| conformer | shape | energy above the lowest (kJ/mol) |
| --- | --- | --- |
| 1 | C1-C2-O3-C4 -177°; C2-O3-C4-C5 165°; N9-C10-O11-C12 -85°; C10-O11-C12-F13 -65° | 0.0 |
| 2 | C1-C2-O3-C4 179°; C2-O3-C4-C5 160°; N9-C10-O11-C12 -85°; C10-O11-C12-F13 -68° | 0.1 |
| 3 | C1-C2-O3-C4 176°; C2-O3-C4-C5 71°; N9-C10-O11-C12 -92°; C10-O11-C12-F13 52° | 2.3 |
| 4 | C1-C2-O3-C4 178°; C2-O3-C4-C5 162°; N9-C10-O11-C12 76°; C10-O11-C12-F13 -162° | 11.5 |

### CCO[C@H]1CS[C@H]2CN[C@@H](OC(F)(F)F)[C@@H]12

| conformer | shape | energy above the lowest (kJ/mol) |
| --- | --- | --- |
| 1 | C1-C2-O3-C4 176°; C2-O3-C4-C5 69°; N9-C10-O11-C12 -95°; C10-O11-C12-F13 176° | 0.0 |
| 2 | C1-C2-O3-C4 -177°; C2-O3-C4-C5 167°; N9-C10-O11-C12 -97°; C10-O11-C12-F13 58° | 2.0 |
| 3 | C1-C2-O3-C4 67°; C2-O3-C4-C5 61°; N9-C10-O11-C12 -95°; C10-O11-C12-F13 56° | 6.1 |
| 4 | C1-C2-O3-C4 -101°; C2-O3-C4-C5 65°; N9-C10-O11-C12 -96°; C10-O11-C12-F13 176° | 6.3 |
| 5 | C1-C2-O3-C4 73°; C2-O3-C4-C5 134°; N9-C10-O11-C12 -96°; C10-O11-C12-F13 -62° | 8.0 |

### CCO[C@H]1CS[C@@H]2CN[C@H](OC(F)(F)F)[C@H]21

| conformer | shape | energy above the lowest (kJ/mol) |
| --- | --- | --- |
| 1 | C1-C2-O3-C4 178°; C2-O3-C4-C5 81°; N9-C10-O11-C12 92°; C10-O11-C12-F13 -52° | 0.0 |
| 2 | C1-C2-O3-C4 178°; C2-O3-C4-C5 84°; N9-C10-O11-C12 141°; C10-O11-C12-F13 58° | 1.9 |
| 3 | C1-C2-O3-C4 80°; C2-O3-C4-C5 80°; N9-C10-O11-C12 142°; C10-O11-C12-F13 -61° | 6.3 |
| 4 | C1-C2-O3-C4 -71°; C2-O3-C4-C5 106°; N9-C10-O11-C12 94°; C10-O11-C12-F13 -171° | 6.6 |